**Acidities, calculated (isolated molecules, 298.15 K, ±2 kJ/mol)**

NC1CCC(=O)C(Br)C1

{"ion_formed": "NC1CCC(=O)[C-](Br)C1", "atom": "C", "deprotonation_enthalpy_kj_per_mol": 1487.5}
{"ion_formed": "NC1C[CH-]C(=O)C(Br)C1", "atom": "C", "deprotonation_enthalpy_kj_per_mol": 1496.0}
{"ion_formed": "[NH-]C1CCC(=O)C(Br)C1", "atom": "N", "deprotonation_enthalpy_kj_per_mol": 1582.5}

NC1CCC(=O)C(C(F)(F)F)C1

{"ion_formed": "NC1CCC(=O)[C-](C(F)(F)F)C1", "atom": "C", "deprotonation_enthalpy_kj_per_mol": 1466.0}
{"ion_formed": "NC1C[CH-]C(=O)C(C(F)(F)F)C1", "atom": "C", "deprotonation_enthalpy_kj_per_mol": 1498.8}
{"ion_formed": "[NH-]C1CCC(=O)C(C(F)(F)F)C1", "atom": "N", "deprotonation_enthalpy_kj_per_mol": 1574.9}

NC1CCC(=O)C(Cl)C1

{"ion_formed": "NC1CCC(=O)[C-](Cl)C1", "atom": "C", "deprotonation_enthalpy_kj_per_mol": 1490.6}
{"ion_formed": "NC1C[CH-]C(=O)C(Cl)C1", "atom": "C", "deprotonation_enthalpy_kj_per_mol": 1500.2}
{"ion_formed": "[NH-]C1CCC(=O)C(Cl)C1", "atom": "N", "deprotonation_enthalpy_kj_per_mol": 1601.3}